Geometry and vibrations, calculated (isolated molecules, Å, at the energy minimum):

CSc1cccc(C(=O)OCC(F)(F)F)c1, C10H9F3O2S

Frequencies (harmonic, cm-1): 16, 38, 50, 57, 60, 121, 128, 175, 208, 219, 243, 255, 292, 358, 363, 415, 422, 427, 510, 522, 541, 582, 650, 675, 690, 743, 757, 764, 822, 853, 912, 926, 937, 976, 982, 991, 1000, 1013, 1070, 1111, 1125, 1168, 1192, 1205, 1211, 1284, 1308, 1319, 1335, 1345, 1362, 1456, 1463, 1478, 1493, 1500, 1510, 1625, 1639, 1783, 3048, 3089, 3139, 3149, 3151, 3181, 3202, 3226, 3228
Zero-point energy: 467.1 kJ/mol
Entropy at 298.15 K (vibrations below 60 cm^-1 counted as 60): 528.8 J/(mol K)
Rotational constants (GHz): 1.289, 0.177, 0.160

25
CSc1cccc(C(=O)OCC(F)(F)F)c1
C 0.900 0.775 0.899
O -1.418 -1.271 -0.991
H 0.965 2.098 3.471
C -2.439 -2.219 -0.733
C 2.026 1.864 3.440
S 2.796 2.520 1.957
F -3.574 -1.529 -2.679
H 2.179 0.790 3.523
H 2.523 2.359 4.271
F -4.003 -3.488 -1.882
C -3.037 -2.584 -2.067
H 1.939 1.652 -2.716
C 0.256 0.178 -0.186
F -2.134 -3.113 -2.892
H 3.080 2.716 -0.815
C 2.286 2.003 -0.638
H 0.110 0.017 -2.322
O -1.147 -1.140 1.230
C 1.642 1.403 -1.708
H -3.214 -1.800 -0.095
H -2.033 -3.115 -0.267
C 0.618 0.486 -1.493
C 1.918 1.695 0.679
H 0.581 0.499 1.891
C -0.820 -0.794 0.123

O=C(O)N([SiH3])c1ccc(C(F)(F)F)cc1, C8H8F3NO2Si

Frequencies (harmonic, cm-1): 6, 46, 51, 73, 117, 135, 151, 189, 230, 259, 267, 372, 414, 415, 438, 449, 483, 524, 562, 585, 606, 625, 646, 695, 711, 715, 756, 794, 796, 846, 858, 957, 965, 972, 972, 988, 998, 1037, 1052, 1093, 1129, 1179, 1203, 1206, 1219, 1316, 1325, 1341, 1359, 1440, 1468, 1562, 1632, 1666, 1765, 2276, 2292, 2298, 3195, 3204, 3217, 3218, 3799
Zero-point energy: 401.7 kJ/mol
Entropy at 298.15 K (vibrations below 60 cm^-1 counted as 60): 501.0 J/(mol K)
Rotational constants (GHz): 1.354, 0.239, 0.220

23
O=C(O)N([SiH3])c1ccc(C(F)(F)F)cc1
H -2.384 -3.059 1.622
F 0.461 2.643 -3.563
C 0.958 -0.704 -0.253
N -0.738 -0.967 1.496
F 1.933 1.096 -3.854
H 1.594 -1.097 3.486
H 2.343 -0.364 -1.852
H -0.818 2.498 -1.485
C -0.816 0.913 -0.041
H 1.444 -1.606 0.089
O 1.232 -0.817 2.637
F 2.355 2.752 -2.550
C -0.026 -1.287 2.616
C -0.321 1.605 -1.138
C 1.462 -0.006 -1.340
C 1.388 1.908 -2.942
H -2.962 -1.153 0.259
Si -2.391 -1.593 1.543
C 0.818 1.144 -1.785
H -1.697 1.269 0.475
C -0.181 -0.243 0.403
O -0.516 -1.933 3.519
H -3.137 -0.998 2.659

CC(=O)OC[C@@H](F)C(N)=O, C5H8FNO3

Frequencies (harmonic, cm-1): 36, 47, 61, 72, 129, 175, 222, 276, 297, 342, 411, 489, 523, 538, 604, 630, 654, 756, 848, 916, 975, 1000, 1053, 1074, 1102, 1112, 1142, 1277, 1282, 1336, 1358, 1399, 1419, 1430, 1481, 1488, 1496, 1620, 1780, 1809, 3067, 3082, 3096, 3142, 3143, 3184, 3612, 3752
Zero-point energy: 363.3 kJ/mol
Entropy at 298.15 K (vibrations below 60 cm^-1 counted as 60): 439.5 J/(mol K)
Rotational constants (GHz): 2.165, 0.768, 0.734

18
CC(=O)OC[C@@H](F)C(N)=O
H 2.202 0.733 1.587
H -3.021 -0.764 -0.516
H 1.525 -2.387 0.722
C 1.410 0.143 1.126
C -1.738 0.933 -0.444
H 2.326 -2.424 -0.824
H 0.662 1.827 0.059
N 1.986 -1.913 -0.031
C -2.673 0.024 -1.181
C 0.283 1.052 0.722
C 2.000 -0.567 -0.084
O -1.878 2.116 -0.286
H -0.169 1.514 1.598
O 2.457 0.090 -0.997
H -2.143 -0.449 -2.005
H -3.512 0.597 -1.555
F 0.962 -0.775 2.068
O -0.680 0.248 0.039